Isomers (computed, gas phase, 298.15 K, ±1.1 kJ/mol)

C14H19N5O

{"isomer": "N#C[C@@H]1C[C@@H]2CCCN[C@@H]2[C@@H](COc2cncnc2)N1", "delta_h_relative_to_the_lowest_isomer_listed_kj_per_mol": 14}
{"isomer": "N#C[C@@H]1C[C@H]2CCCN[C@@H]2[C@H](COc2cncnc2)N1", "delta_h_relative_to_the_lowest_isomer_listed_kj_per_mol": 13}
{"isomer": "N#C[C@@H]1C[C@@H]2CCCN[C@H]2[C@H](COc2cncnc2)N1", "delta_h_relative_to_the_lowest_isomer_listed_kj_per_mol": 2}
{"isomer": "N#C[C@@H]1C[C@H]2CCCN[C@@H]2[C@@H](COc2cncnc2)N1", "delta_h_relative_to_the_lowest_isomer_listed_kj_per_mol": 0}

C15H20N4O2S

{"isomer": "C#C[C@@H]1C[C@@H]2NC[C@@H](SCc3nnco3)C[C@@]23CCN[C@]13O", "delta_h_relative_to_the_lowest_isomer_listed_kj_per_mol": 71}
{"isomer": "C#C[C@@H]1C[C@H]2NC[C@@H](SCc3nnco3)C[C@]23CCN[C@@]13O", "delta_h_relative_to_the_lowest_isomer_listed_kj_per_mol": 44}
{"isomer": "C#C[C@@H]1C[C@H]2NC[C@@H](SCc3nnco3)C[C@@]23CCN[C@@]13O", "delta_h_relative_to_the_lowest_isomer_listed_kj_per_mol": 27}
{"isomer": "C#C[C@@H]1C[C@H]2NC[C@@H](SCc3nnco3)C[C@]23CCN[C@]13O", "delta_h_relative_to_the_lowest_isomer_listed_kj_per_mol": 0}

C11H19N

{"isomer": "C#C[C@@H]1CCC[C@H](C(C)(C)C)N1", "delta_h_relative_to_the_lowest_isomer_listed_kj_per_mol": 1}
{"isomer": "C#C[C@@H]1CCC[C@@H](C(C)(C)C)N1", "delta_h_relative_to_the_lowest_isomer_listed_kj_per_mol": 0}

C13H15Cl

{"isomer": "C=C[C@@H](Cl)C[C@H](C=C)c1ccccc1", "delta_h_relative_to_the_lowest_isomer_listed_kj_per_mol": 1}
{"isomer": "C=C[C@@H](Cl)C[C@@H](C=C)c1ccccc1", "delta_h_relative_to_the_lowest_isomer_listed_kj_per_mol": 0}